Calculated bond strengths of Nc1cccc(C(=O)NCO)c1 (gas phase, 298.15 K, ±0.5 kcal/mol)

bond: radicals formed, bond dissociation enthalpy (kcal/mol)
C-H: Nc1[c]ccc(C(=O)NCO)c1 + hydrogen atom ([H]), 113.4
C-H: Nc1c[c]cc(C(=O)NCO)c1 + hydrogen atom ([H]), 112.7
C-H: Nc1[c]c(C(=O)NCO)ccc1 + hydrogen atom ([H]), 112.6
C-H: Nc1cc[c]c(C(=O)NCO)c1 + hydrogen atom ([H]), 112.3
O-H: Nc1cccc(C(=O)NC[O])c1 + hydrogen atom ([H]), 108.0
N-H: Nc1cccc(C(=O)[N]CO)c1 + hydrogen atom ([H]), 107.5
C-N: amino radical ([NH2]) + O=C(NCO)c1c[c]ccc1, 105.0
C-C: Nc1c[c]ccc1 + O=[C]NCO, 103.2
C-N: Nc1cccc([C]=O)c1 + [NH]CO, 97.7
C-N: [NH]C(=O)c1cccc(N)c1 + [CH2]O, 97.0
C-O: [CH2]NC(=O)c1cccc(N)c1 + hydroxyl radical ([OH]), 92.7
C-H: Nc1cccc(C(=O)N[CH]O)c1 + hydrogen atom ([H]), 92.5
N-H: [NH]c1cccc(C(=O)NCO)c1 + hydrogen atom ([H]), 91.9